Calculated reaction enthalpies from bond strengths (gas phase, 298.15 K, bond dissociation enthalpies in kJ/mol, machine-learned potential, ±2 kJ/mol)

CSc1cc(Cl)c[nH]1 + O (water) → CO (methanol) + Sc1cc(Cl)c[nH]1; broken C-S in CSc1cc(Cl)c[nH]1 237.9, O-H in O (water) 496.4; formed C-O in CO (methanol) 384.1, S-H in Sc1cc(Cl)c[nH]1 300.4; ΔH 734.3 - 684.5 = 49.8 kJ/mol